Calculated tautomers (gas phase, 298.15 K, ±0.4 kcal/mol)

tautomer A,tautomer B,ΔH (A to B) (kcal/mol),ΔG (A to B) (kcal/mol),B at equilibrium (%)
CC(C)(S)C=CO,CC(C)(S)CC=O,-6.0,-6.4,>99
C=C(O)c1cocc1F,CC(=O)c1cocc1F,-11.0,-11.4,>99
C=CCC1=C(O)CCC1,C=CCC1CCCC1=O,-10.2,-10.6,>99
C=CCC1CCC=C1O,C=CCC1CCCC1=O,-11.9,-12.1,>99
C=C(O)n1cccn1,CC(=O)n1cccn1,-18.2,-18.7,>99